## Geometry and vibrations, calculated (gas phase, Å, at the energy minimum)

### Clc1nsc(Cl)n1, C2Cl2N2S

Harmonic vibrations (cm^-1): 168, 199, 272, 344, 426, 506, 556, 699, 706, 834, 930, 1097, 1262, 1394, 1494
Zero-point energy: 65 kJ/mol
Entropy at 298.15 K (vibrations below 60 cm^-1 counted as 60): 338.0 J/(mol K)
Rotational constants (GHz): 3.471, 0.930, 0.733

7
Clc1nsc(Cl)n1
Cl -0.541 2.488 0.944
C -0.397 0.876 0.413
N -1.392 0.042 0.567
S -0.904 -1.406 -0.049
C 0.629 -0.774 -0.478
Cl 1.833 -1.707 -1.227
N 0.772 0.481 -0.170

### CC(C)(C)BCCO, C6H15BO

Harmonic vibrations (cm^-1): 10, 45, 83, 168, 215, 251, 268, 285, 294, 316, 336, 370, 376, 454, 482, 688, 775, 867, 898, 925, 945, 958, 961, 964, 1010, 1044, 1069, 1081, 1134, 1150, 1215, 1236, 1252, 1285, 1310, 1362, 1390, 1397, 1423, 1434, 1463, 1487, 1492, 1494, 1508, 1510, 1526, 1532, 2554, 3010, 3012, 3015, 3017, 3034, 3059, 3079, 3083, 3087, 3098, 3100, 3101, 3107, 3851
Zero-point energy: 538 kJ/mol
Entropy at 298.15 K (vibrations below 60 cm^-1 counted as 60): 421.5 J/(mol K)
Rotational constants (GHz): 3.143, 1.177, 1.086

23
CC(C)(C)BCCO
C -0.204 1.406 1.182
C -0.285 -0.106 0.983
C -1.557 -0.642 1.661
C 0.933 -0.770 1.638
B -0.353 -0.554 -0.522
C -0.495 0.383 -1.776
C 0.715 0.106 -2.650
O 1.846 0.200 -1.777
H -1.078 1.912 0.769
H -0.152 1.651 2.247
H 0.682 1.819 0.699
H -1.640 -1.724 1.555
H -1.529 -0.408 2.729
H -2.459 -0.188 1.248
H 0.886 -1.856 1.551
H 0.971 -0.514 2.700
H 1.862 -0.433 1.175
H -0.304 -1.735 -0.736
H -1.398 0.128 -2.340
H -0.537 1.444 -1.532
H 0.652 -0.900 -3.072
H 0.806 0.825 -3.468
H 2.637 -0.043 -2.262

### CC(=O)/C=C/C=C/C=C\S(C)(=O)=O, C9H12O3S

Harmonic vibrations (cm^-1): 16, 36, 49, 70, 122, 142, 147, 196, 210, 215, 235, 249, 298, 334, 375, 394, 428, 482, 531, 543, 575, 576, 655, 724, 748, 808, 832, 846, 912, 972, 975, 977, 999, 1012, 1039, 1048, 1094, 1175, 1181, 1211, 1260, 1280, 1320, 1326, 1329, 1352, 1376, 1399, 1409, 1460, 1462, 1479, 1488, 1606, 1662, 1670, 1730, 3048, 3058, 3119, 3142, 3149, 3164, 3166, 3168, 3174, 3174, 3196, 3213
Zero-point energy: 513 kJ/mol
Entropy at 298.15 K (vibrations below 60 cm^-1 counted as 60): 508.2 J/(mol K)
Rotational constants (GHz): 2.119, 0.199, 0.190

25
CC(=O)/C=C/C=C/C=C\S(C)(=O)=O
C 0.723 -2.930 3.438
C -0.639 -3.273 2.888
O -1.276 -4.218 3.315
C -1.212 -2.441 1.810
C -0.599 -1.377 1.257
C -1.191 -0.588 0.202
C -0.569 0.469 -0.360
C -1.202 1.221 -1.422
C -0.729 2.280 -2.102
S 0.814 3.082 -1.860
C 1.798 2.451 -3.185
O 1.413 2.651 -0.631
O 0.594 4.476 -2.104
H 0.720 -1.927 3.864
H 1.474 -2.953 2.649
H 0.979 -3.652 4.207
H -2.195 -2.749 1.474
H 0.384 -1.076 1.600
H -2.180 -0.876 -0.138
H 0.410 0.773 -0.022
H -2.193 0.879 -1.706
H -1.318 2.752 -2.876
H 1.940 1.383 -3.044
H 2.749 2.977 -3.126
H 1.305 2.666 -4.129

### CC(=O)/C=C/C=C\C=C\S(C)(=O)=O, C9H12O3S

Harmonic vibrations (cm^-1): 27, 39, 42, 81, 123, 142, 148, 181, 197, 202, 224, 276, 304, 323, 350, 395, 442, 507, 516, 530, 545, 580, 661, 753, 781, 820, 841, 855, 880, 972, 974, 982, 1003, 1005, 1024, 1047, 1055, 1165, 1174, 1213, 1259, 1282, 1290, 1308, 1351, 1354, 1378, 1399, 1443, 1461, 1462, 1479, 1489, 1605, 1663, 1672, 1732, 3048, 3060, 3118, 3162, 3165, 3168, 3172, 3177, 3180, 3182, 3189, 3197
Zero-point energy: 513 kJ/mol
Entropy at 298.15 K (vibrations below 60 cm^-1 counted as 60): 508.8 J/(mol K)
Rotational constants (GHz): 1.579, 0.225, 0.206

25
CC(=O)/C=C/C=C\C=C\S(C)(=O)=O
C -0.146 3.443 1.998
C 0.510 4.058 0.788
O 0.846 5.228 0.773
C 0.749 3.221 -0.407
C 0.436 1.916 -0.497
C 0.691 1.141 -1.691
C 0.418 -0.172 -1.857
C -0.170 -1.031 -0.851
C -0.446 -2.324 -1.063
S -1.226 -3.269 0.191
C 0.018 -4.432 0.659
O -1.470 -2.410 1.313
O -2.299 -3.998 -0.416
H 0.430 2.591 2.358
H -0.213 4.193 2.778
H -1.145 3.085 1.749
H 1.212 3.739 -1.239
H -0.027 1.424 0.349
H 1.138 1.677 -2.519
H 0.652 -0.630 -2.810
H -0.414 -0.627 0.123
H -0.272 -2.837 -2.000
H 0.296 -5.022 -0.210
H 0.870 -3.896 1.067
H -0.436 -5.068 1.415

### CN(C)/C=C/[C@@H]1C[C@@H]1C(F)F, C8H13F2N

Harmonic vibrations (cm^-1): 39, 49, 67, 133, 145, 189, 230, 236, 241, 296, 360, 385, 413, 438, 511, 548, 592, 617, 815, 827, 853, 881, 912, 970, 978, 1057, 1071, 1085, 1089, 1103, 1124, 1127, 1128, 1150, 1175, 1205, 1231, 1247, 1329, 1342, 1373, 1381, 1385, 1413, 1448, 1474, 1475, 1492, 1499, 1510, 1515, 1529, 1710, 2974, 2980, 3085, 3086, 3110, 3130, 3133, 3144, 3149, 3162, 3180, 3187, 3240
Zero-point energy: 532 kJ/mol
Entropy at 298.15 K (vibrations below 60 cm^-1 counted as 60): 451.8 J/(mol K)
Rotational constants (GHz): 1.901, 0.514, 0.469

24
CN(C)/C=C/[C@@H]1C[C@@H]1C(F)F
C 1.178 0.274 -2.468
N -0.193 0.158 -2.029
C -1.093 -0.366 -3.038
C -0.399 -0.325 -0.748
C 0.533 -0.548 0.192
C 0.201 -0.964 1.578
C -1.095 -0.584 2.232
C 0.188 0.032 2.717
C 0.429 1.464 2.419
F 1.767 1.734 2.443
F -0.137 2.256 3.374
H 1.194 0.735 -3.453
H 1.681 -0.700 -2.525
H 1.734 0.909 -1.780
H -2.111 -0.358 -2.655
H -1.054 0.267 -3.923
H -0.840 -1.392 -3.332
H -1.444 -0.491 -0.514
H 1.584 -0.421 -0.034
H 0.595 -1.930 1.869
H -1.765 0.061 1.682
H -1.582 -1.300 2.874
H 0.585 -0.287 3.670
H 0.044 1.776 1.450

### CN(C)/C=C/[C@@H]1C[C@H]1C(F)F, C8H13F2N

Harmonic vibrations (cm^-1): 37, 63, 67, 108, 144, 189, 221, 239, 265, 307, 338, 353, 439, 452, 478, 531, 565, 692, 791, 813, 863, 902, 923, 959, 990, 1022, 1065, 1084, 1090, 1111, 1115, 1127, 1131, 1175, 1182, 1189, 1228, 1258, 1304, 1333, 1375, 1379, 1398, 1414, 1446, 1457, 1474, 1492, 1498, 1509, 1516, 1530, 1716, 2965, 2977, 3083, 3084, 3088, 3129, 3132, 3147, 3156, 3166, 3177, 3180, 3242
Zero-point energy: 532 kJ/mol
Entropy at 298.15 K (vibrations below 60 cm^-1 counted as 60): 454.0 J/(mol K)
Rotational constants (GHz): 2.427, 0.404, 0.395

24
CN(C)/C=C/[C@@H]1C[C@H]1C(F)F
C -1.067 1.460 -2.353
N -1.828 1.081 -1.187
C -2.806 2.072 -0.783
C -1.111 0.515 -0.143
C 0.179 0.145 -0.151
C 0.804 -0.543 0.994
C 2.266 -0.334 1.292
C 1.796 -1.649 0.743
C 1.804 -2.853 1.620
F 0.870 -3.751 1.199
F 1.482 -2.522 2.902
H -1.747 1.842 -3.111
H -0.554 0.589 -2.758
H -0.317 2.232 -2.131
H -2.342 3.018 -0.475
H -3.388 1.687 0.052
H -3.483 2.272 -1.611
H -1.709 0.335 0.744
H 0.804 0.325 -1.018
H 0.171 -0.683 1.859
H 2.562 -0.304 2.329
H 2.824 0.309 0.628
H 2.029 -1.874 -0.288
H 2.763 -3.370 1.647